Computed positions (Å), displacements from the relaxed shape (Å), forces (eV/Å, ±0.009) and work on the way back, half of force times distance (eV), a distorted molecule. Atoms in the order of the SMILES, hydrogens last

**C#C[C@H]1C[C@@H]1OC**

atom x y z dx dy dz Fx Fy Fz work
C1 0.799 -0.840 2.870 0.000 0.000 0.000 -0.001 -0.016 0.058 0.000
C2 0.850 -0.495 1.715 0.000 0.000 0.000 0.048 0.089 -0.113 0.000
C3 0.891 -0.105 0.334 0.000 0.000 0.000 1.198 2.191 -0.477 0.000
C4 0.990 -1.171 -0.748 0.000 0.000 0.000 0.074 0.003 -0.009 0.000
C5 -0.278 -0.429 -0.573 0.000 0.000 0.000 -0.003 0.093 -0.003 0.000
O6 -0.600 0.482 -1.563 0.000 0.000 0.000 -0.031 0.002 -0.030 0.000
C7 -1.416 1.525 -1.060 0.000 0.000 0.000 0.011 -0.015 0.012 0.000
H8 0.762 -1.138 3.888 0.000 0.000 0.000 -0.005 0.000 -0.013 0.000
H9 1.443 0.920 0.090 0.050 0.094 -0.023 -1.290 -2.373 0.574 0.150
H10 1.031 -2.200 -0.425 0.000 0.000 0.000 0.005 0.017 0.004 0.000
H11 1.580 -0.915 -1.613 0.000 0.000 0.000 -0.014 -0.006 -0.002 0.000
H12 -1.121 -0.936 -0.114 0.000 0.000 0.000 0.007 0.009 0.010 0.000
H13 -0.903 2.072 -0.266 0.000 0.000 0.000 -0.002 0.003 0.002 0.000
H14 -2.356 1.130 -0.667 0.000 0.000 0.000 0.004 0.000 0.000 0.000
H15 -1.624 2.194 -1.889 0.000 0.000 0.000 -0.001 0.003 -0.010 0.000

Sum of the work: 0.150 eV. Energy above the relaxed shape: 0.166 eV